A relaxed molecule, computed positions (bohr). Atoms in the order of the SMILES, hydrogens last

Positions:
C1 0.628 4.627 -4.969
O2 0.808 3.734 -2.468
C3 3.275 4.036 -1.494
C4 3.319 2.806 1.082
C5 2.922 -0.011 0.819
O6 4.082 -1.285 -0.681
N7 1.184 -1.042 2.550
C8 -0.580 -2.386 1.617
C9 -2.466 -3.658 3.182
C10 -3.474 -6.163 2.240
C11 -5.118 -3.880 2.135
H12 1.886 3.573 -6.228
H13 1.106 6.635 -5.080
H14 -1.315 4.364 -5.577
H15 3.745 6.049 -1.354
H16 4.650 3.118 -2.735
H17 5.156 3.106 1.970
H18 1.872 3.617 2.297
H19 -0.753 -2.630 -0.432
H20 -2.248 -3.407 5.194
H21 -3.863 -7.578 3.652
H22 -2.703 -6.873 0.490
H23 -5.468 -3.035 0.312
H24 -6.645 -3.721 3.475

Bonds of each atom but hydrogen, with their lengths:
C1: O2 2.662, H12 2.068, H13 2.067, H14 2.053
O2: C1 2.662, C3 2.669
C3: O2 2.669, C4 2.855, H15 2.072, H16 2.067
C4: C3 2.855, C5 2.857, H17 2.062, H18 2.056
C5: C4 2.857, O6 2.284, N7 2.661
O6: C5 2.284
N7: C5 2.661, C8 2.406
C8: N7 2.406, C9 2.761, H19 2.071
C9: C8 2.761, C10 2.860, C11 2.860, H20 2.039
C10: C9 2.860, C11 2.815, H21 2.036, H22 2.040
C11: C9 2.860, C10 2.815, H23 2.040, H24 2.038

Double bonds: C5=O6, N7=C8

SMILES: COCCC(=O)/N=C/C1CC1